# Enthalpies of homolysis, calculated (gas phase, 298.15 K, some bonds left out, ±2 kJ/mol)

## CC(C)c1csc(S(C)(=O)=O)n1

bond: radicals formed, enthalpy of homolysis (kJ/mol)
C-S: CC(C)c1csc([S](=O)=O)n1 + [CH3], 308
C-S: CC(C)c1cs[c]n1 + C[S](=O)=O, 326
C-C: [CH3] + C[CH]c1csc(S(C)(=O)=O)n1, 328
C-H: C[C](C)c1csc(S(C)(=O)=O)n1 + [H], 363
C-H: [CH2]C(C)c1csc(S(C)(=O)=O)n1 + [H], 430
C-H: [CH2]S(=O)(=O)c1nc(C(C)C)cs1 + [H], 438
C-C: C[CH]C + CS(=O)(=O)c1n[c]cs1, 444
C-H: CC(C)c1[c]sc(S(C)(=O)=O)n1 + [H], 495

## CC(=O)NCc1nncc2c(C)c(C)ccc12

C-H: CC(=O)N[CH]c1nncc2c(C)c(C)ccc12 + [H], 334
C-N: CC([NH])=O + [CH2]c1nncc2c(C)c(C)ccc12, 366
C-H: [CH2]c1c(C)ccc2c(CNC(C)=O)nncc12 + [H], 369
C-C: [CH3] + Cc1ccc2c(CN[C]=O)nncc2c1C, 373
C-H: [CH2]c1ccc2c(CNC(C)=O)nncc2c1C + [H], 376
C-C: [CH2]NC(C)=O + Cc1ccc2[c]nncc2c1C, 398
C-H: [CH2]C(=O)NCc1nncc2c(C)c(C)ccc12 + [H], 412
C-N: C[C]=O + Cc1ccc2c(C[NH])nncc2c1C, 412
C-C: CC(=O)NCc1nncc2c(C)[c]ccc12 + [CH3], 430
C-C: CC(=O)NCc1nncc2[c]c(C)ccc12 + [CH3], 432
C-H: CC(=O)NCc1nn[c]c2c(C)c(C)ccc12 + [H], 443
N-H: CC(=O)[N]Cc1nncc2c(C)c(C)ccc12 + [H], 457
C-H: CC(=O)NCc1nncc2c(C)c(C)[c]cc12 + [H], 470
C-H: CC(=O)NCc1nncc2c(C)c(C)c[c]c12 + [H], 475

## CC(=O)c1ccccc1C(=O)O

C-C: [CH3] + O=[C]c1ccccc1C(=O)O, 347
C-C: C[C]=O + O=C(O)c1[c]cccc1, 391
C-H: [CH2]C(=O)c1ccccc1C(=O)O + [H], 402
C-C: CC(=O)c1[c]cccc1 + O=[C]O, 420
O-H: CC(=O)c1ccccc1C([O])=O + [H], 461
C-H: CC(=O)c1c[c]ccc1C(=O)O + [H], 472
C-H: CC(=O)c1[c]cccc1C(=O)O + [H], 473
C-H: CC(=O)c1cc[c]cc1C(=O)O + [H], 474
C-H: CC(=O)c1ccc[c]c1C(=O)O + [H], 476

## CCNC(=O)CC=O

C-C: [CH2]C(=O)NCC + [CH]=O, 337
C-C: CCN[C]=O + [CH2]C=O, 339
C-C: [CH3] + [CH2]NC(=O)CC=O, 349
C-H: CCNC(=O)[CH]C=O + [H], 376
C-H: CCNC(=O)C[C]=O + [H], 377
C-H: C[CH]NC(=O)CC=O + [H], 395
C-N: [CH2]C + [NH]C(=O)CC=O, 410
C-N: CC[NH] + O=[C]CC=O, 416
C-H: [CH2]CNC(=O)CC=O + [H], 429
N-H: CC[N]C(=O)CC=O + [H], 461

## FC(F)(F)c1ccc(C2CC2)c(C2CC2)c1

C-H: FC(F)(F)c1ccc([C]2CC2)c(C2CC2)c1 + [H], 405
C-H: FC(F)(F)c1ccc(C2CC2)c([C]2CC2)c1 + [H], 406
C-H: FC(F)(F)c1ccc(C2[CH]C2)c(C2CC2)c1 + [H], 453
C-H: FC(F)(F)c1ccc(C2CC2)c(C2[CH]C2)c1 + [H], 456
C-C: F[C](F)F + [c]1ccc(C2CC2)c(C2CC2)c1, 466
C-C: FC(F)(F)c1c[c]c(C2CC2)cc1 + [CH]1CC1, 467
C-C: FC(F)(F)c1cc[c]c(C2CC2)c1 + [CH]1CC1, 467
C-H: FC(F)(F)c1c[c]c(C2CC2)c(C2CC2)c1 + [H], 470
C-H: FC(F)(F)c1[c]c(C2CC2)c(C2CC2)cc1 + [H], 473
C-H: FC(F)(F)c1[c]cc(C2CC2)c(C2CC2)c1 + [H], 478
C-F: [F] + F[C](F)c1ccc(C2CC2)c(C2CC2)c1, 501

## C[Si](C)(C)n1nnc(OC(=O)c2nnsn2)n1

C-O: C[Si](C)(C)n1nnc([O])n1 + O=[C]c1nnsn1, 320
C-Si: [CH3] + C[Si](C)n1nnc(OC(=O)c2nnsn2)n1, 399
C-H: [CH2][Si](C)(C)n1nnc(OC(=O)c2nnsn2)n1 + [H], 427
C-C: C[Si](C)(C)n1nnc(O[C]=O)n1 + [c]1nnsn1, 434
C-O: C[Si](C)(C)n1n[c]nn1 + [O]C(=O)c1nnsn1, 449
N-Si: C[Si](C)C + O=C(OC1=N[N]N=N1)c1nnsn1, 501

## O=CCC=CC(=O)CCO

C-C: [CH]=O + [CH2]C=CC(=O)CCO, 274
C-H: O=C[CH]C=CC(=O)CCO + [H], 336
C-C: [CH2]C(=O)C=CCC=O + [CH2]O, 351
C-C: O=[C]C=CCC=O + [CH2]CO, 363
C-H: O=[C]CC=CC(=O)CCO + [H], 375
C-H: O=CCC=CC(=O)[CH]CO + [H], 393
C-C: [CH2]C=O + [CH]=CC(=O)CCO, 394
C-H: O=CCC=CC(=O)C[CH]O + [H], 399
C-O: [CH2]CC(=O)C=CCC=O + [OH], 404
C-C: [CH]=CCC=O + O=[C]CCO, 409
O-H: [O]CCC(=O)C=CCC=O + [H], 450
C-H: O=CC[C]=CC(=O)CCO + [H], 455
C-H: O=CCC=[C]C(=O)CCO + [H], 461

## CP(C)CNC(=O)C(N)CN

C-P: C[P]C + [CH2]NC(=O)C(N)CN, 277
C-C: CP(C)CNC(=O)[CH]N + [CH2]N, 314
C-P: [CH3] + C[P]CNC(=O)C(N)CN, 321
C-C: CP(C)CN[C]=O + N[CH]CN, 355
C-H: CP(C)CNC(=O)[C](N)CN + [H], 357
C-N: CP(C)CNC(=O)[CH]CN + [NH2], 362
C-N: [CH2]C(N)C(=O)NCP(C)C + [NH2], 374
C-H: CP(C)[CH]NC(=O)C(N)CN + [H], 388
C-H: CP(C)CNC(=O)C(N)[CH]N + [H], 392
C-N: [CH2]P(C)C + [NH]C(=O)C(N)CN, 398
C-H: [CH2]P(C)CNC(=O)C(N)CN + [H], 409
C-N: CP(C)C[NH] + NCC(N)[C]=O, 414
N-H: CP(C)CNC(=O)C([NH])CN + [H], 426
N-H: CP(C)CNC(=O)C(N)C[NH] + [H], 429
N-H: CP(C)C[N]C(=O)C(N)CN + [H], 451